Heats of reaction (calculated, isolated molecules, 298.15 K, ±3 kJ/mol):

reaction: type; heat of reaction (kJ/mol); ΔG (kJ/mol)
- CCCC=CC(=O)CNC(C)=O + C ⇌ CC(=O)NCC=O + CC=CCCC: exchange of groups with methane; 50.0; 39.4
- CCCC=CC(=O)CNC(C)=O + C#N ⇌ CCCC=CC(O)(C#N)CNC(C)=O: addition of hydrogen cyanide to the carbonyl group; -41.3; 9.8
- CCCC=CC(=O)CNC(C)=O + [H][H] ⇌ CCCCCC(=O)CNC(C)=O: hydrogenation of the C=C bond; -108.5; -72.8
- CCCC=CC(=O)CNC(C)=O + BrBr ⇌ CCCC(Br)C(Br)C(=O)CNC(C)=O: addition of bromine to the C=C bond; -103.2; -52.5
- CCCC=CC(=O)CNC(C)=O + O ⇌ CCCC=CC(O)(O)CNC(C)=O: hydration of the carbonyl group; -17.4; 35.6
- CCCC=CC(=O)CNC(C)=O + CO ⇌ CCCC=CC(O)(CNC(C)=O)OC: addition of methanol to the carbonyl group; -35.2; 22.7
- CCCC=CC(=O)CNC(C)=O + NO ⇌ CCCC=CC(CNC(C)=O)=NO + O: oxime formation; -43.4; -33.1
- CCCC=CC(=O)CNC(C)=O + Cl ⇌ CCCCC(Cl)C(=O)CNC(C)=O: addition of hydrogen chloride to the C=C bond; -45.2; 2.7
- CCCC=CC(=O)CS + Cl ⇌ CCCCC(Cl)C(=O)CS: addition of hydrogen chloride to the C=C bond; -46.9; -0.5
- CCCC=CC(=O)CS + [H][H] ⇌ CCCCCC(=O)CS: hydrogenation of the C=C bond; -113.4; -78.0
- CCCC=CC(=O)CS + Cl ⇌ CCCC(Cl)CC(=O)CS: addition of hydrogen chloride to the C=C bond; -57.1; -12.6
- CCCC=CC(=O)CS + CN ⇌ CCCC=CC(CS)=NC + O: imine formation with methylamine; -4.6; 1.7
- CCCC=CC(=O)CS + C ⇌ C=CC(=O)CS + CCCC: exchange of groups with methane; 26.1; 18.6
- CCCC=CC(=O)CS + C=CC=C ⇌ CCCC1CC=CCC1C(=O)CS: Diels-Alder reaction with 1,3-butadiene; -155.5; -90.8
- CCCC=CC(=O)CS + ClCl ⇌ O=C(C=CCCCCl)CS + Cl: chlorination of a saturated carbon; -118.3; -115.4
- CCCC=CC(=O)CS + ClCl ⇌ CCCC=CC(=O)C(S)Cl + Cl: chlorination of a saturated carbon; -110.3; -107.2